## Deprotonation enthalpies of NC1CC2NCOC12, calculated (isolated molecules, 298.15 K, machine-learned potential, ±0.5 kcal/mol)

ion formed: atom; deprotonation enthalpy (kcal/mol)
- NC1CC2[N-]COC12: N; 378.4
- [NH-]C1CC2NCOC12: N; 385.9